Reaction thermochemistry, calculated (gas phase, 298.15 K, machine-learned potential, ±0.7 kcal/mol)

| reaction | type | ΔH (kcal/mol) | ΔG (kcal/mol) |
| --- | --- | --- | --- |
| CC(C)c1nc(C(N)=O)cs1 + C (methane) → CC (ethane) + CCc1nc(C(N)=O)cs1 | exchange of groups with methane | 4.4 | 3.2 |
| CC(C)c1nc(C2CC2)cs1 + O[N+](=O)[O-] (nitric acid) → CC(C)c1nc(C2CC2)c([N+](=O)[O-])s1 + O (water) | nitration of the aromatic ring with nitric acid | -25.8 | -24.4 |